**Effects of one substituent, calculated (isolated molecules, 298.15 K, ±0.02 eV)**

Deprotonation enthalpy:

substituent	molecule	product	deprotonation enthalpy (eV)
acetoxy	CC(=O)OCN(C)C(=O)CF	CC(=O)OCN(C)C(=O)[CH-]F	15.980
aminomethyl	CN(CCN)C(=O)CF	CN(CCN)C(=O)[CH-]F	16.172
benzyl	CN(CCc1ccccc1)C(=O)CF	CN(CCc1ccccc1)C(=O)[CH-]F	16.179
methoxy	COCN(C)C(=O)CF	COCN(C)C(=O)[CH-]F	15.973
isopropyl	CC(C)CN(C)C(=O)CF	CC(C)CN(C)C(=O)[CH-]F	16.229
methoxycarbonyl	COC(=O)CN(C)C(=O)CF	COC(=O)CN(C)C(=O)[CH-]F	16.081
methylthio	CSCN(C)C(=O)CF	CSCN(C)C(=O)[CH-]F	15.917
fluoro	CN(CF)C(=O)CF	CN(CF)C(=O)[CH-]F	15.917
ethyl	CCCN(C)C(=O)CF	CCCN(C)C(=O)[CH-]F	16.227
tert-butyl	CN(CC(C)(C)C)C(=O)CF	CN(CC(C)(C)C)C(=O)[CH-]F	16.142
methyl	CCN(C)C(=O)CF	CCN(C)C(=O)[CH-]F	16.238
methylsulfonyl	CN(CS(C)(=O)=O)C(=O)CF	CN(CS(C)(=O)=O)C(=O)[CH-]F	15.493
carbamoyl	CN(CC(N)=O)C(=O)CF	CN(CC(N)=O)C(=O)[CH-]F	15.665
hydroxy	CN(CO)C(=O)CF	CN(CO)C(=O)[CH-]F	15.770
acetyl	CC(=O)CN(C)C(=O)CF	CC(=O)CN(C)C(=O)[CH-]F	15.897
nitro	CN(C[N+](=O)[O-])C(=O)CF	CN(C[N+](=O)[O-])C(=O)[CH-]F	15.604
mercapto	CN(CS)C(=O)CF	CN(CS)C(=O)[CH-]F	15.884
acetamido	CC(=O)NCN(C)C(=O)CF	CC(=O)NCN(C)C(=O)[CH-]F	15.694
trifluoromethyl	CN(CC(F)(F)F)C(=O)CF	CN(CC(F)(F)F)C(=O)[CH-]F	15.894
amino	CN(CN)C(=O)CF	CN(CN)C(=O)[CH-]F	16.097
vinyl	C=CCN(C)C(=O)CF	C=CCN(C)C(=O)[CH-]F	16.144
phenyl	CN(Cc1ccccc1)C(=O)CF	CN(Cc1ccccc1)C(=O)[CH-]F	16.035
ethynyl	C#CCN(C)C(=O)CF	C#CCN(C)C(=O)[CH-]F	16.045
dimethylamino	CN(C)CN(C)C(=O)CF	CN(C)CN(C)C(=O)[CH-]F	16.110
4-fluorophenyl	CN(Cc1ccc(F)cc1)C(=O)CF	CN(Cc1ccc(F)cc1)C(=O)[CH-]F	15.932
formyl	CN(CC=O)C(=O)CF	CN(CC=O)C(=O)[CH-]F	15.917
cyclopropyl	CN(CC1CC1)C(=O)CF	CN(CC1CC1)C(=O)[CH-]F	16.166
cyano	CN(CC#N)C(=O)CF	CN(CC#N)C(=O)[CH-]F	15.704
H	CN(C)C(=O)CF	CN(C)C(=O)[CH-]F	16.223
hydroxymethyl	CN(CCO)C(=O)CF	CN(CCO)C(=O)[CH-]F	15.811

Proton affinity:

substituent	molecule	product	proton affinity (eV)
cyclopropyl	COC(=O)c1nccc(C2CC2)n1	COC(=O)c1nccc(C2CC2)[nH+]1	9.722
methylsulfonyl	COC(=O)c1nccc(S(C)(=O)=O)n1	COC(=O)c1nccc(S(C)(=O)=O)[nH+]1	9.126
isopropyl	COC(=O)c1nccc(C(C)C)n1	COC(=O)c1nccc(C(C)C)[nH+]1	9.740
hydroxymethyl	COC(=O)c1nccc(CO)n1	COC(=O)c1nccc(CO)[nH+]1	9.672
amino	COC(=O)c1nccc(N)n1	COC(=O)c1nccc(N)[nH+]1	9.720
tert-butyl	COC(=O)c1nccc(C(C)(C)C)n1	COC(=O)c1nccc(C(C)(C)C)[nH+]1	9.797
aminomethyl	COC(=O)c1nccc(CN)n1	COC(=O)c1nccc(CN)[nH+]1	9.924
methylthio	COC(=O)c1nccc(SC)n1	COC(=O)c1nccc(SC)[nH+]1	9.596
benzyl	COC(=O)c1nccc(Cc2ccccc2)n1	COC(=O)c1nccc(Cc2ccccc2)[nH+]1	9.873
acetoxy	COC(=O)c1nccc(OC(C)=O)n1	COC(=O)c1nccc(OC(C)=O)[nH+]1	9.608
methyl	COC(=O)c1nccc(C)n1	COC(=O)c1nccc(C)[nH+]1	9.660
ethyl	CCc1ccnc(C(=O)OC)n1	CCc1ccnc(C(=O)OC)[nH+]1	9.729
formyl	COC(=O)c1nccc(C=O)n1	COC(=O)c1nccc(C=O)[nH+]1	9.249
hydroxy	COC(=O)c1nccc(O)n1	COC(=O)c1nccc(O)[nH+]1	9.291
methoxy	COC(=O)c1nccc(OC)n1	COC(=O)c1nccc(OC)[nH+]1	9.503
methoxycarbonyl	COC(=O)c1ccnc(C(=O)OC)n1	COC(=O)c1ccnc(C(=O)OC)[nH+]1	9.579
dimethylamino	COC(=O)c1nccc(N(C)C)n1	COC(=O)c1nccc(N(C)C)[nH+]1	9.999
vinyl	C=Cc1ccnc(C(=O)OC)n1	C=Cc1ccnc(C(=O)OC)[nH+]1	9.632
phenyl	COC(=O)c1nccc(-c2ccccc2)n1	COC(=O)c1nccc(-c2ccccc2)[nH+]1	9.791
carbamoyl	COC(=O)c1nccc(C(N)=O)n1	COC(=O)c1nccc(C(N)=O)[nH+]1	9.276
cyano	COC(=O)c1nccc(C#N)n1	COC(=O)c1nccc(C#N)[nH+]1	8.925
mercapto	COC(=O)c1nccc(S)n1	COC(=O)c1nccc(S)[nH+]1	9.424
trifluoromethyl	COC(=O)c1nccc(C(F)(F)F)n1	COC(=O)c1nccc(C(F)(F)F)[nH+]1	9.050
fluoro	COC(=O)c1nccc(F)n1	COC(=O)c1nccc(F)[nH+]1	9.023
nitro	COC(=O)c1nccc([N+](=O)[O-])n1	COC(=O)c1nccc([N+](=O)[O-])[nH+]1	8.882
chloro	COC(=O)c1nccc(Cl)n1	COC(=O)c1nccc(Cl)[nH+]1	9.231
acetamido	COC(=O)c1nccc(NC(C)=O)n1	COC(=O)c1nccc(NC(C)=O)[nH+]1	9.729
carboxy	COC(=O)c1nccc(C(=O)O)n1	COC(=O)c1nccc(C(=O)O)[nH+]1	9.271
acetyl	COC(=O)c1nccc(C(C)=O)n1	COC(=O)c1nccc(C(C)=O)[nH+]1	9.406
ethynyl	C#Cc1ccnc(C(=O)OC)n1	C#Cc1ccnc(C(=O)OC)[nH+]1	9.529
bromo	COC(=O)c1nccc(Br)n1	COC(=O)c1nccc(Br)[nH+]1	9.277

substituent	molecule	product	proton affinity (eV)
fluoro	FN1CCN(C2CC2)CC1	FN1CC[NH+](C2CC2)CC1	9.648
benzyl	c1ccc(CN2CCN(C3CC3)CC2)cc1	c1ccc(CN2CC[NH+](C3CC3)CC2)cc1	10.040
isopropyl	CC(C)N1CCN(C2CC2)CC1	CC(C)N1CC[NH+](C2CC2)CC1	10.070
methylsulfonyl	CS(=O)(=O)N1CCN(C2CC2)CC1	CS(=O)(=O)N1CC[NH+](C2CC2)CC1	9.630
methoxycarbonyl	COC(=O)N1CCN(C2CC2)CC1	COC(=O)N1CC[NH+](C2CC2)CC1	9.804
bromo	BrN1CCN(C2CC2)CC1	BrN1CC[NH+](C2CC2)CC1	9.725
mercapto	SN1CCN(C2CC2)CC1	SN1CC[NH+](C2CC2)CC1	9.804
chloro	ClN1CCN(C2CC2)CC1	ClN1CC[NH+](C2CC2)CC1	9.694
H	C1CN(C2CC2)CCN1	C1C[NH+](C2CC2)CCN1	9.994
trifluoromethyl	FC(F)(F)N1CCN(C2CC2)CC1	FC(F)(F)N1CC[NH+](C2CC2)CC1	9.637
amino	NN1CCN(C2CC2)CC1	NN1CC[NH+](C2CC2)CC1	9.914
carbamoyl	NC(=O)N1CCN(C2CC2)CC1	NC(=O)N1CC[NH+](C2CC2)CC1	9.888
hydroxy	ON1CCN(C2CC2)CC1	ON1CC[NH+](C2CC2)CC1	9.890
methoxy	CON1CCN(C2CC2)CC1	CON1CC[NH+](C2CC2)CC1	9.931
methylthio	CSN1CCN(C2CC2)CC1	CSN1CC[NH+](C2CC2)CC1	9.883
ethynyl	C#CN1CCN(C2CC2)CC1	C#CN1CC[NH+](C2CC2)CC1	9.768
formyl	O=CN1CCN(C2CC2)CC1	O=CN1CC[NH+](C2CC2)CC1	9.617
tert-butyl	CC(C)(C)N1CCN(C2CC2)CC1	CC(C)(C)N1CC[NH+](C2CC2)CC1	10.100
hydroxymethyl	OCN1CCN(C2CC2)CC1	OCN1CC[NH+](C2CC2)CC1	10.051
cyclopropyl	C1CC1N1CCN(C2CC2)CC1	C1CC1N1CC[NH+](C2CC2)CC1	10.021
phenyl	c1ccc(N2CCN(C3CC3)CC2)cc1	c1ccc(N2CC[NH+](C3CC3)CC2)cc1	9.944
acetoxy	CC(=O)ON1CCN(C2CC2)CC1	CC(=O)ON1CC[NH+](C2CC2)CC1	9.818
vinyl	C=CN1CCN(C2CC2)CC1	C=CN1CC[NH+](C2CC2)CC1	9.871
ethyl	CCN1CCN(C2CC2)CC1	CCN1CC[NH+](C2CC2)CC1	10.023
carboxy	O=C(O)N1CCN(C2CC2)CC1	O=C(O)N1CC[NH+](C2CC2)CC1	9.994
acetyl	CC(=O)N1CCN(C2CC2)CC1	CC(=O)N1CC[NH+](C2CC2)CC1	9.737
cyano	N#CN1CCN(C2CC2)CC1	N#CN1CC[NH+](C2CC2)CC1	9.459
aminomethyl	NCN1CCN(C2CC2)CC1	NCN1CC[NH+](C2CC2)CC1	10.120
nitro	O=[N+]([O-])N1CCN(C2CC2)CC1	O=[N+]([O-])N1CC[NH+](C2CC2)CC1	9.472
methyl	CN1CCN(C2CC2)CC1	CN1CC[NH+](C2CC2)CC1	9.991
dimethylamino	CN(C)N1CCN(C2CC2)CC1	CN(C)N1CC[NH+](C2CC2)CC1	10.005